Electron affinities of radicals, calculated (isolated molecules, 298.15 K, from a machine-learned potential, ±0.02 eV)

{"radical": "CCCCCCC[NH]", "anion": "CCCCCCC[NH-]", "electron_affinity_ev": 0.740}
{"radical": "[NH]C1C=CNC=C1", "anion": "[NH-]C1C=CNC=C1", "electron_affinity_ev": 0.912}
{"radical": "CC(=O)CC(N)C[NH]", "anion": "CC(=O)CC(N)C[NH-]", "electron_affinity_ev": 1.246}
{"radical": "CC(=O)CC([NH])CN", "anion": "CC(=O)CC([NH-])CN", "electron_affinity_ev": 1.320}
{"radical": "NC(=O)[CH]OCO", "anion": "NC(=O)[CH-]OCO", "electron_affinity_ev": 1.610}
{"radical": "NC1C=C[N]C=C1", "anion": "NC1C=C[N-]C=C1", "electron_affinity_ev": 1.708}
{"radical": "C=CC=N[O]", "anion": "C=CC=N[O-]", "electron_affinity_ev": 1.818}
{"radical": "CC(=O)[CH]C(N)CN", "anion": "CC(=O)[CH-]C(N)CN", "electron_affinity_ev": 2.005}
{"radical": "[CH2]C(=O)CC(N)CN", "anion": "[CH2-]C(=O)CC(N)CN", "electron_affinity_ev": 2.075}
{"radical": "CN(C)C(=O)[CH]C(F)F", "anion": "CN(C)C(=O)[CH-]C(F)F", "electron_affinity_ev": 2.342}
{"radical": "[O]CC1COC(O)C1", "anion": "[O-]CC1COC(O)C1", "electron_affinity_ev": 2.937}
{"radical": "[O]C1CC(CO)CO1", "anion": "[O-]C1CC(CO)CO1", "electron_affinity_ev": 2.993}
{"radical": "NC(=O)COC[O]", "anion": "NC(=O)COC[O-]", "electron_affinity_ev": 3.105}
{"radical": "[NH]C(=O)COCO", "anion": "[NH-]C(=O)COCO", "electron_affinity_ev": 3.509}